Conformers, calculated (isolated molecules, atoms numbered as in the SMILES, hydrogens last, ±0.1 kcal/mol)

C=CO[C@@H](/C=C\c1ccco1)Cc1ccccc1

| conformer | shape | energy above the lowest (kcal/mol) |
| --- | --- | --- |
| 1 | C1-C2-O3-C4 -1°; C2-O3-C4-C5 159°; O3-C4-C5-C6 -145°; C5-C6-C7-C8 -177°; O3-C4-C12-C13 166° | 0.00 |
| 2 | C1-C2-O3-C4 0°; C2-O3-C4-C5 159°; O3-C4-C5-C6 -154°; C5-C6-C7-C8 177°; O3-C4-C12-C13 -63° | 0.82 |
| 3 | C1-C2-O3-C4 179°; C2-O3-C4-C5 138°; O3-C4-C5-C6 -155°; C5-C6-C7-C8 176°; O3-C4-C12-C13 66° | 1.39 |

CC(=O)Oc1cnc(Cl)nc1

| conformer | shape | energy above the lowest (kcal/mol) |
| --- | --- | --- |
| 1 | C1-C2-O4-C5 -179°; C2-O4-C5-C6 -53° | 0.00 |
| 2 | C1-C2-O4-C5 1°; C2-O4-C5-C6 92° | 5.23 |

16
CC(=O)Oc1cnc(Cl)nc1 conformer 1, 0.00 kcal/mol
C -2.195 2.041 0.878
C -0.861 1.382 0.732
O 0.171 1.728 1.227
O -0.977 0.275 -0.073
C 0.155 -0.479 -0.305
C 1.355 0.045 -0.765
N 2.388 -0.748 -1.046
C 2.191 -2.046 -0.860
Cl 3.524 -3.070 -1.234
N 1.096 -2.653 -0.428
C 0.070 -1.850 -0.147
H -2.089 2.935 1.482
H -2.588 2.291 -0.105
H -2.891 1.350 1.348
H 1.493 1.107 -0.909
H -0.843 -2.309 0.206

16
CC(=O)Oc1cnc(Cl)nc1 conformer 2, 5.23 kcal/mol
C -1.200 -1.600 -0.823
C -1.335 -0.411 -1.730
O -1.985 -0.373 -2.728
O -0.645 0.731 -1.367
C 0.132 0.740 -0.234
C 1.478 0.414 -0.284
N 2.250 0.465 0.801
C 1.647 0.856 1.916
Cl 2.629 0.902 3.327
N 0.381 1.219 2.077
C -0.378 1.162 0.983
H -0.160 -1.911 -0.746
H -1.545 -1.360 0.181
H -1.797 -2.405 -1.237
H 1.942 0.110 -1.214
H -1.414 1.462 1.077

C[C@H]1CC[C@@H](C(=O)O)CC1

| conformer | shape | energy above the lowest (kcal/mol) |
| --- | --- | --- |
| 1 | C4-C5-C6-O7 131°; C5-C6-O8-H20 -178°; C1 on C2 equatorial; C6 on C5 axial | 0.00 |
| 2 | C4-C5-C6-O7 110°; C5-C6-O8-H20 178°; C1 on C2 axial; C6 on C5 equatorial | 1.12 |
| 3 | C4-C5-C6-O7 -119°; C5-C6-O8-H20 180°; C1 on C2 axial; C6 on C5 equatorial | 1.70 |
| 4 | C4-C5-C6-O7 127°; C5-C6-O8-H20 1°; C1 on C2 equatorial; C6 on C5 axial | 4.89 |
| 5 | C4-C5-C6-O7 109°; C5-C6-O8-H20 177° | 5.39 |